**Heats of reaction, computed (isolated molecules, 298.15 K, from a machine-learned potential, ±0.7 kcal/mol)**

reaction	type	reaction enthalpy (kcal/mol)
N#Cc1cc(Cl)[nH]n1 + nitric acid, O[N+](=O)[O-] ⇌ N#Cc1n[nH]c(Cl)c1[N+](=O)[O-] + water, O	nitration of the aromatic ring with nitric acid	-19.6